Reaction enthalpies from bond strengths, calculated (isolated molecules, 298.15 K, bond dissociation enthalpies in kcal/mol, ±0.5 kcal/mol)

CSC1CCC(=O)C(C(N)=O)C1 + methane (C) → CSC1CCC(=O)C(C(C)=O)C1 + ammonia (N); broken C-N in CSC1CCC(=O)C(C(N)=O)C1 102.7, C-H in methane (C) 104.7; formed C-C in CSC1CCC(=O)C(C(C)=O)C1 86.4, N-H in ammonia (N) 107.2; ΔH 207.4 - 193.6 = 13.8 kcal/mol

C#CC1CCOC1=O + hydrogen chloride (Cl) → O=C1OCCC1Cl + acetylene (C#C); broken C-C in C#CC1CCOC1=O 117.0, Cl-H in hydrogen chloride (Cl) 103.0; formed C-Cl in O=C1OCCC1Cl 76.1, C-H in acetylene (C#C) 133.2; ΔH 220.0 - 209.3 = 10.7 kcal/mol